Geometry, computed (isolated molecules, Å, at the energy minimum):

**CC(=O)c1ccccc1S(=O)(=O)N[C@H]1CCCC[C@@H]2CCC[C@@H]2C1, C19H27NO3S**

51
C19H27NO3S
H -0.0806 0.7108 -5.2497
C 0.6765 1.2786 -4.7069
H -0.3131 -2.4442 4.4143
H 1.3818 1.6705 1.8935
H 2.3228 1.5931 0.4179
H -1.7941 -1.3228 2.7741
H -1.9355 -2.9934 0.5887
H -3.8197 1.0232 -1.2589
H 0.4123 -3.3960 3.1402
H 3.7502 -1.2293 1.0027
C 3.2484 -0.9746 1.9391
C -1.1284 -2.3953 1.0123
H -0.3986 0.9306 0.2302
N -0.8564 -1.3118 -1.1575
C -0.8209 1.7319 -2.6790
C -0.2416 0.0288 0.8297
C -3.0195 3.0126 -1.5185
C -1.1483 -1.0619 0.2679
H -0.0495 3.7065 -2.9932
C -1.8963 0.9898 -2.1781
C 1.0714 -1.3622 3.1992
C 1.2546 -0.2505 0.8715
H 1.6666 0.9133 -4.9609
H 0.5661 2.3257 -4.9867
H 1.6728 -2.3375 1.3808
H 3.7589 -1.5038 2.7438
C -1.3026 -2.2699 2.5324
C 0.4181 1.0867 -3.2448
C -0.8715 3.1205 -2.6035
H -1.9761 4.8375 -1.9499
H -0.5859 0.2774 1.8358
H -2.1738 -0.6867 0.3136
H 0.6739 -0.3717 3.4395
C 2.0265 1.0220 1.2973
C -0.0250 -2.4170 3.3606
H -3.8710 3.5060 -1.0729
H -1.9894 -3.0490 2.8664
H 3.0969 0.7901 3.1751
H -0.2063 -2.9269 0.7771
H 0.0974 -1.1117 -1.4392
H 1.5974 -0.5160 -0.1326
O -1.3181 -1.1080 -3.5520
C -2.9934 1.6245 -1.6090
S -1.8893 -0.7815 -2.2834
C -1.9588 3.7589 -2.0137
O -3.1967 -1.2163 -1.9153
H 1.8257 -1.5692 3.9630
C 1.7668 -1.3476 1.8293
C 3.2380 0.5445 2.1221
H 4.1712 1.0076 1.8066
O 1.1659 0.4640 -2.5190

Rotational constants (GHz): 0.337, 0.165, 0.144

**CC(=O)c1ccccc1S(N)(=O)=O, C8H9NO3S**

22
C8H9NO3S
H -1.2054 -2.6025 -1.3691
C -1.0211 0.2203 -1.5648
S 0.9743 0.1937 1.9552
C -0.1940 -0.1822 -0.5204
C -0.5857 1.9486 0.5688
O 0.8373 1.2091 2.9456
C -1.6088 1.4816 -1.5583
H -2.2394 1.7825 -2.3825
O 1.6994 -1.5907 -0.6536
H 0.1969 -3.6115 -0.8994
C 0.4876 -1.5217 -0.6114
H -1.8612 3.3181 -0.4772
H 2.9061 1.1276 1.3980
C 0.0154 0.6969 0.5482
O 0.6129 -1.1627 2.2074
H -0.8371 -2.8458 0.3326
H -0.4292 2.5887 1.4247
H -1.1949 -0.4491 -2.3966
N 2.5346 0.1947 1.5019
H 2.6978 -0.4076 0.7009
C -1.3935 2.3445 -0.4926
C -0.3918 -2.7325 -0.6573

Rotational constants (GHz): 0.947, 0.776, 0.500

**CC(=O)c1cccnc1[Si](C)(C)C, C10H15NOSi**

28
C10H15NOSi
C -2.9958 -0.8222 0.3097
C 2.0588 -2.2992 1.1669
H -1.6460 -0.5970 -2.5772
H 0.4349 -3.6438 1.5840
H 3.1033 2.6100 -0.7571
H -2.9868 -0.9494 1.3921
H -3.9451 -0.3609 0.0279
H 3.7433 0.9628 -0.9149
H -1.5992 1.7646 1.6908
C -1.7661 1.8935 0.6197
C 1.3410 -0.2319 0.1802
H 2.8279 -2.9624 1.5343
H -2.6868 0.8087 -2.3896
C 2.3658 -1.0516 0.6500
C 1.6604 1.0969 -0.4116
H -1.0887 2.6585 0.2511
N -0.2736 -1.8988 0.7678
H 3.3950 -0.7249 0.6068
C 0.7243 -2.6750 1.1962
C -1.7123 0.3935 -2.1238
C 0.0033 -0.6798 0.2595
H -2.7910 2.2490 0.4939
Si -1.5854 0.2576 -0.2662
H -0.9393 1.0272 -2.5503
O 0.7931 1.7570 -0.9500
H 3.4357 1.6241 0.6872
H -2.9483 -1.8148 -0.1357
C 3.0777 1.6082 -0.3415

Rotational constants (GHz): 0.900, 0.658, 0.436

**CC(=O)c1cccnc1[Si](C)(C)C[N+](=O)[O-], C10H14N2O3Si**

30
C10H14N2O3Si
H -2.5684 -0.0920 2.4275
C 0.1403 2.3292 -0.2173
C 0.2917 -3.0971 1.3731
Si 0.8087 0.7805 -1.1228
C 1.4190 -2.7278 0.6535
H 2.9418 1.8490 -1.7134
O -0.4795 1.7110 1.9277
H -3.7567 0.5009 1.2383
O 1.4630 2.6315 1.6612
C -0.8178 -2.2686 1.3191
C -0.7687 -1.1165 0.5393
H 2.3027 -3.3529 0.6554
O -2.0820 0.4505 -0.6062
C -1.9700 -0.2488 0.3835
H 0.6844 3.2030 -0.5675
C 0.4281 -0.7909 -0.1264
H 3.1155 0.0871 -1.6199
C -3.0235 -0.2692 1.4544
N 0.3895 2.2333 1.2355
N 1.5023 -1.6018 -0.0585
C 0.1288 0.7798 -2.8521
H 0.2861 -4.0065 1.9555
C 2.6573 0.9570 -1.1523
H -0.9557 0.7079 -2.8557
H 0.4281 1.6916 -3.3719
H 3.0600 1.0459 -0.1435
H -0.9289 2.4424 -0.3555
H -3.5210 -1.2392 1.4813
H 0.5398 -0.0644 -3.4074
H -1.7146 -2.5248 1.8653

Rotational constants (GHz): 0.576, 0.463, 0.388

**CC(=O)c1ccnc(/C=C(/NN)c2ccncn2)c1, C13H13N5O**

32
C13H13N5O
C 0.0485 -1.3605 -1.2869
H -1.8841 4.1562 0.4332
C -1.6490 -2.4777 -0.0741
C 0.3378 -3.4653 -0.4815
H 0.5814 -0.7320 4.3916
C -0.4347 1.4955 1.9183
H 1.5813 -1.5791 -3.1591
H 0.9822 -4.3281 -0.3795
C 0.4649 1.0775 -1.7200
N 1.1981 -0.6496 -3.2377
N 2.0557 0.2106 -3.9431
C 0.1382 0.9700 0.7699
N -0.7951 2.7297 -0.5622
H -2.6372 -2.5368 0.3628
C -0.2575 0.8589 3.2653
H -1.6502 3.0923 2.6851
H 0.7702 0.0954 0.8139
H 0.7721 1.8392 -2.4234
C -0.0924 1.5918 -0.4655
O -0.7756 1.3544 4.2437
N -0.8609 -3.5461 0.0885
C 0.5612 -0.4016 3.3586
H 1.5782 -0.2222 3.0095
C 0.5988 -0.2216 -2.0662
H -1.8916 -0.4972 -0.8944
C -1.1964 2.6579 1.8072
C -1.3256 3.2375 0.5555
N 0.8363 -2.4349 -1.1666
H 1.4919 0.8188 -4.5219
H 2.5635 0.7988 -3.2867
H 0.1317 -1.1827 2.7299
C -1.2419 -1.3492 -0.7643

Rotational constants (GHz): 0.500, 0.299, 0.215

**CC(=O)c1ccnc(/C=C(\NN)c2ccncn2)c1, C13H13N5O**

32
C13H13N5O
N 0.4787 3.2172 -1.6527
H 0.1868 -2.2138 1.0309
C 0.0703 -0.8360 -0.6102
C 0.4938 -3.0095 -2.2430
N -0.2895 2.0471 -1.3879
H 0.0632 3.6780 -2.4500
H 0.3519 -1.5288 -3.7867
H -0.2005 0.0829 1.3292
N -0.8933 4.3670 3.0485
C -1.1953 3.7663 0.7579
C 0.2311 -2.1136 -0.0440
H -1.9708 5.5221 1.7264
C -0.4471 2.6137 0.9872
C 0.6149 -4.5999 -0.3222
N 0.0555 2.3470 2.1983
H 1.3276 -4.2225 1.6650
H 1.4252 2.9536 -1.9059
C -0.2313 1.6049 -0.0773
C -1.3932 4.6131 1.8335
C -0.1315 0.2986 0.2732
C 0.3255 -1.7236 -2.7226
C 0.4427 -3.2096 -0.8622
N 0.1112 -0.6573 -1.9434
H -0.1323 1.2760 -2.0306
H 0.2195 3.0194 4.1305
H -1.6061 3.9784 -0.2154
H -0.4096 -4.4730 1.5577
O 0.7986 -5.5253 -1.0841
C 0.5522 -4.8051 1.1676
H 0.6914 -5.8593 1.3820
C -0.1952 3.2382 3.1553
H 0.6557 -3.8463 -2.9050

Rotational constants (GHz): 0.858, 0.166, 0.142